**Conformers (computed, gas phase, atoms numbered as in the SMILES, hydrogens last, machine-learned potential, ±0.4 kJ/mol)**

C[S@](=O)[C@@H]1N[C@@H]1[Si](C)(C)C:

conformer: shape, ΔE (kJ/mol)
- 1: C1-S2-C4-N5 158°; N5-C6-Si7-C8 116°, 0.0
- 2: C1-S2-C4-N5 -77°; N5-C6-Si7-C8 108°, 3.8
- 3: C1-S2-C4-N5 166°; N5-C6-Si7-C8 -4°, 9.0

C[S@](=O)[C@H]1N[C@H]1c1ccc(C(F)(F)F)cc1:

- 1: C1-S2-C4-N5 95°; N5-C6-C7-C8 -39°; C9-C10-C11-F12 154°; hydrogen bond N5-H···O3 2.13 Å, 0.0
- 2: C1-S2-C4-N5 97°; N5-C6-C7-C8 158°; C9-C10-C11-F12 -33°; hydrogen bond N5-H···O3 2.13 Å, 0.3
- 3: C1-S2-C4-N5 -151°; N5-C6-C7-C8 1°; C9-C10-C11-F12 -98°, 0.7
- 4: C1-S2-C4-N5 -26°; N5-C6-C7-C8 -43°; C9-C10-C11-F12 -155°, 10.6

C[S@](=O)[C@H]1N[C@@H]1c1ccc(C(F)(F)F)cc1:

- 1: C1-S2-C4-N5 84°; N5-C6-C7-C8 167°; C9-C10-C11-F12 24°; hydrogen bond N5-H···O3 2.23 Å, 0.0
- 2: C1-S2-C4-N5 85°; N5-C6-C7-C8 170°; C9-C10-C11-F12 63°; hydrogen bond N5-H···O3 2.22 Å, 0.1
- 3: C1-S2-C4-N5 -163°; N5-C6-C7-C8 -13°; C9-C10-C11-F12 -156°, 17.7
- 4: C1-S2-C4-N5 57°; N5-C6-C7-C8 -128°; C9-C10-C11-F12 -57°, 25.0

C[S@](=O)[C@@H]1N[C@@H]1c1ccc(C(F)(F)F)cc1:

- 1: C1-S2-C4-N5 -81°; N5-C6-C7-C8 -148°; C9-C10-C11-F12 -142°, 0.0
- 2: C1-S2-C4-N5 -87°; N5-C6-C7-C8 49°; C9-C10-C11-F12 154°, 5.4
- 3: C1-S2-C4-N5 -88°; N5-C6-C7-C8 -137°; C9-C10-C11-F12 -33°, 5.4
- 4: C1-S2-C4-N5 134°; N5-C6-C7-C8 177°; C9-C10-C11-F12 -69°; hydrogen bond N5-H···O3 2.22 Å, 6.1
- 5: C1-S2-C4-N5 147°; N5-C6-C7-C8 2°; C9-C10-C11-F12 164°, 12.3

C[S@](=O)[C@H]1N[C@H]1c1ccc([N+](=O)[O-])cc1:

- 1: C1-S2-C4-N5 94°; N5-C6-C7-C8 -39°; C9-C10-N11-O12 178°; hydrogen bond N5-H···O3 2.14 Å, 0.0
- 2: C1-S2-C4-N5 -152°; N5-C6-C7-C8 0°; C9-C10-N11-O12 -1°, 1.7
- 3: C1-S2-C4-N5 -25°; N5-C6-C7-C8 -42°; C9-C10-N11-O12 1°, 11.3

C[S@](=O)[C@H]1N[C@H]1c1ccco1:

- 1: C1-S2-C4-N5 98°; N5-C6-C7-C8 136°; hydrogen bond N5-H···O3 2.14 Å, 0.0
- 2: C1-S2-C4-N5 90°; N5-C6-C7-C8 -52°; hydrogen bond N5-H···O3 2.19 Å, 0.2
- 3: C1-S2-C4-N5 -149°; N5-C6-C7-C8 -10°, 1.2
- 4: C1-S2-C4-N5 -161°; N5-C6-C7-C8 -29°, 5.7
- 5: C1-S2-C4-N5 -157°; N5-C6-C7-C8 -174°, 6.3